Bond strengths, calculated (isolated molecules, 298.15 K, some bonds left out, from a machine-learned potential, ±0.02 eV)

**C#CCOC(=O)C(O)C(C)C**

| bond | radicals formed | bond dissociation enthalpy (eV) |
| --- | --- | --- |
| C-H | [C]#CCOC(=O)C(O)C(C)C + hydrogen atom, [H] | 5.818 |
| C-C | [C]#C + [CH2]OC(=O)C(O)C(C)C | 5.270 |
| O-H | C#CCOC(=O)C([O])C(C)C + hydrogen atom, [H] | 4.797 |
| C-H | C#CCOC(=O)C(O)C([CH2])C + hydrogen atom, [H] | 4.434 |
| C-O | C#CC[O] + CC(C)C(O)[C]=O | 4.408 |
| C-H | C#CCOC(=O)C(O)[C](C)C + hydrogen atom, [H] | 4.231 |
| C-C | C#CCO[C]=O + CC(C)[CH]O | 3.979 |
| C-O | C#CCOC(=O)[CH]C(C)C + hydroxyl radical, [OH] | 3.929 |
| C-C | C#CCOC(=O)C(O)[CH]C + methyl radical, [CH3] | 3.899 |
| C-H | C#C[CH]OC(=O)C(O)C(C)C + hydrogen atom, [H] | 3.820 |
| C-H | C#CCOC(=O)[C](O)C(C)C + hydrogen atom, [H] | 3.620 |
| C-O | C#C[CH2] + CC(C)C(O)C([O])=O | 3.342 |
| C-C | C#CCOC(=O)[CH]O + isopropyl radical, C[CH]C | 3.253 |

**C#CCOC(=O)C(O)C(F)(F)F**

| bond | radicals formed | bond dissociation enthalpy (eV) |
| --- | --- | --- |
| C-H | [C]#CCOC(=O)C(O)C(F)(F)F + hydrogen atom, [H] | 5.813 |
| C-F | C#CCOC(=O)C(O)[C](F)F + fluorine atom, [F] | 5.479 |
| C-C | [C]#C + [CH2]OC(=O)C(O)C(F)(F)F | 5.273 |
| O-H | C#CCOC(=O)C([O])C(F)(F)F + hydrogen atom, [H] | 4.878 |
| C-O | C#CC[O] + O=[C]C(O)C(F)(F)F | 4.421 |
| C-O | C#CCOC(=O)[CH]C(F)(F)F + hydroxyl radical, [OH] | 4.044 |
| C-H | C#CCOC(=O)[C](O)C(F)(F)F + hydrogen atom, [H] | 3.909 |
| C-H | C#C[CH]OC(=O)C(O)C(F)(F)F + hydrogen atom, [H] | 3.843 |
| C-C | C#CCO[C]=O + O[CH]C(F)(F)F | 3.788 |
| C-C | C#CCOC(=O)[CH]O + F[C](F)F | 3.478 |
| C-O | C#C[CH2] + [O]C(=O)C(O)C(F)(F)F | 3.405 |

**C#CCOC(=O)C(O)C=C**

| bond | radicals formed | bond dissociation enthalpy (eV) |
| --- | --- | --- |
| C-H | [C]#CCOC(=O)C(O)C=C + hydrogen atom, [H] | 5.811 |
| C-C | [C]#C + [CH2]OC(=O)C(O)C=C | 5.266 |
| C-H | [CH]=CC(O)C(=O)OCC#C + hydrogen atom, [H] | 4.861 |
| O-H | C#CCOC(=O)C([O])C=C + hydrogen atom, [H] | 4.818 |
| C-H | C#CCOC(=O)C(O)[C]=C + hydrogen atom, [H] | 4.802 |
| C-H | C#C[CH]OC(=O)C(O)C=C + hydrogen atom, [H] | 3.820 |
| C-C | C#CCOC(=O)[CH]O + vinyl radical, [CH]=C | 3.718 |
| C-O | C#C[CH2] + C=CC(O)C([O])=O | 3.362 |
| C-O | C#CCOC(=O)[CH]C=C + hydroxyl radical, [OH] | 3.333 |
| C-H | C#CCOC(=O)[C](O)C=C + hydrogen atom, [H] | 3.242 |
| C-C | C#CCO[C]=O + C=C[CH]O | 3.242 |

**C#CCOC(=O)C(O)C=O**

| bond | radicals formed | bond dissociation enthalpy (eV) |
| --- | --- | --- |
| C-H | [C]#CCOC(=O)C(O)C=O + hydrogen atom, [H] | 5.804 |
| C-C | [C]#C + [CH2]OC(=O)C(O)C=O | 5.262 |
| O-H | C#CCOC(=O)C([O])C=O + hydrogen atom, [H] | 4.760 |
| C-O | C#CC[O] + O=[C]C(O)C=O | 4.298 |
| C-H | C#CCOC(=O)C(O)[C]=O + hydrogen atom, [H] | 3.931 |
| C-H | C#C[CH]OC(=O)C(O)C=O + hydrogen atom, [H] | 3.823 |
| C-O | C#CCOC(=O)[CH]C=O + hydroxyl radical, [OH] | 3.682 |
| C-O | C#C[CH2] + [O]C(=O)C(O)C=O | 3.298 |
| C-H | C#CCOC(=O)[C](O)C=O + hydrogen atom, [H] | 3.294 |
| C-C | C#CCO[C]=O + O=C[CH]O | 3.037 |
| C-C | C#CCOC(=O)[CH]O + formyl radical, [CH]=O | 2.845 |

**C#CCOC(=O)C(O)CC**

| bond | radicals formed | bond dissociation enthalpy (eV) |
| --- | --- | --- |
| C-H | [C]#CCOC(=O)C(O)CC + hydrogen atom, [H] | 5.795 |
| C-C | [C]#C + [CH2]OC(=O)C(O)CC | 5.262 |
| O-H | C#CCOC(=O)C([O])CC + hydrogen atom, [H] | 4.786 |
| C-H | C#CCOC(=O)C(O)C[CH2] + hydrogen atom, [H] | 4.401 |
| C-O | C#CC[O] + CCC(O)[C]=O | 4.393 |
| C-H | C#CCOC(=O)C(O)[CH]C + hydrogen atom, [H] | 4.339 |
| C-C | C#CCO[C]=O + CC[CH]O | 3.966 |
| C-C | C#CCOC(=O)C([CH2])O + methyl radical, [CH3] | 3.960 |
| C-O | C#CCOC(=O)[CH]CC + hydroxyl radical, [OH] | 3.921 |
| C-H | C#C[CH]OC(=O)C(O)CC + hydrogen atom, [H] | 3.813 |
| C-H | C#CCOC(=O)[C](O)CC + hydrogen atom, [H] | 3.587 |
| C-O | C#C[CH2] + CCC(O)C([O])=O | 3.334 |
| C-C | C#CCOC(=O)[CH]O + ethyl radical, [CH2]C | 3.284 |

**C#CCOC(=O)C(O)CN**

| bond | radicals formed | bond dissociation enthalpy (eV) |
| --- | --- | --- |
| C-H | [C]#CCOC(=O)C(O)CN + hydrogen atom, [H] | 5.807 |
| C-C | [C]#C + [CH2]OC(=O)C(O)CN | 5.277 |
| O-H | C#CCOC(=O)C([O])CN + hydrogen atom, [H] | 4.782 |
| N-H | C#CCOC(=O)C(O)C[NH] + hydrogen atom, [H] | 4.423 |
| C-O | C#CC[O] + NCC(O)[C]=O | 4.404 |
| C-H | C#CCOC(=O)C(O)[CH]N + hydrogen atom, [H] | 4.042 |
| C-O | C#CCOC(=O)[CH]CN + hydroxyl radical, [OH] | 3.984 |
| C-C | C#CCO[C]=O + NC[CH]O | 3.870 |
| C-N | C#CCOC(=O)C([CH2])O + amino radical, [NH2] | 3.851 |
| C-H | C#C[CH]OC(=O)C(O)CN + hydrogen atom, [H] | 3.821 |
| C-H | C#CCOC(=O)[C](O)CN + hydrogen atom, [H] | 3.753 |
| C-O | C#C[CH2] + NCC(O)C([O])=O | 3.264 |
| C-C | C#CCOC(=O)[CH]O + [CH2]N | 3.062 |

**C#CCOC(=O)C(O)N(C)C**

| bond | radicals formed | bond dissociation enthalpy (eV) |
| --- | --- | --- |
| C-H | [C]#CCOC(=O)C(O)N(C)C + hydrogen atom, [H] | 5.801 |
| C-C | [C]#C + [CH2]OC(=O)C(O)N(C)C | 5.264 |
| O-H | C#CCOC(=O)C([O])N(C)C + hydrogen atom, [H] | 4.782 |
| C-O | C#CC[O] + CN(C)C(O)[C]=O | 4.373 |
| C-H | C#CCOC(=O)C(O)N([CH2])C + hydrogen atom, [H] | 4.082 |
| C-H | C#C[CH]OC(=O)C(O)N(C)C + hydrogen atom, [H] | 3.823 |
| C-C | C#CCO[C]=O + CN(C)[CH]O | 3.805 |
| C-N | C#CCOC(=O)C(O)[N]C + methyl radical, [CH3] | 3.543 |
| C-O | C#CCOC(=O)[CH]N(C)C + hydroxyl radical, [OH] | 3.503 |
| C-H | C#CCOC(=O)[C](O)N(C)C + hydrogen atom, [H] | 3.498 |
| C-N | C#CCOC(=O)[CH]O + C[N]C | 2.960 |

**C#CCOC(=O)C(O)NC(C)=O**

| bond | radicals formed | bond dissociation enthalpy (eV) |
| --- | --- | --- |
| C-H | [C]#CCOC(=O)C(O)NC(C)=O + hydrogen atom, [H] | 5.811 |
| C-C | [C]#C + [CH2]OC(=O)C(O)NC(C)=O | 5.253 |
| N-H | C#CCOC(=O)C(O)[N]C(C)=O + hydrogen atom, [H] | 4.788 |
| O-H | C#CCOC(=O)C([O])NC(C)=O + hydrogen atom, [H] | 4.751 |
| C-O | C#CC[O] + CC(=O)NC(O)[C]=O | 4.400 |
| C-H | C#CCOC(=O)C(O)NC([CH2])=O + hydrogen atom, [H] | 4.269 |
| C-N | C#CCOC(=O)C([NH])O + acetyl radical, C[C]=O | 4.224 |
| C-C | C#CCOC(=O)C(O)N[C]=O + methyl radical, [CH3] | 3.944 |
| C-H | C#C[CH]OC(=O)C(O)NC(C)=O + hydrogen atom, [H] | 3.818 |
| C-C | C#CCO[C]=O + CC(=O)N[CH]O | 3.694 |
| C-N | C#CCOC(=O)[CH]O + CC([NH])=O | 3.617 |
| C-O | C#CCOC(=O)[CH]NC(C)=O + hydroxyl radical, [OH] | 3.534 |
| C-H | C#CCOC(=O)[C](O)NC(C)=O + hydrogen atom, [H] | 3.440 |
| C-O | C#C[CH2] + CC(=O)NC(O)C([O])=O | 3.304 |